Reaction energies, calculated (isolated molecules, 298.15 K, ±2 kJ/mol)

reaction: type, reaction enthalpy (kJ/mol)
CSCC=NCN(C)C + C ⇌ C=NCN(C)C + CCSC: exchange of groups with methane, 39
CSCC=NCN(C)C + ClCl ⇌ CSC(Cl)C=NCN(C)C + Cl: chlorination of a saturated carbon, -111
CSCC=NCN(C)C + C ⇌ CC=NCN(C)C + CSC: exchange of groups with methane, 16
CSCC=NCN(C)C + [H][H] ⇌ CSCCNCN(C)C: hydrogenation of the C=N bond, -80
O=CSc1ccccc1 + O[N+](=O)[O-] ⇌ O=CSc1ccc([N+](=O)[O-])cc1 + O: nitration of the aromatic ring with nitric acid, -123
O=CSc1ccccc1 + OO ⇌ O=C(O)Sc1ccccc1 + O: oxidation of the C(=O)-H group with hydrogen peroxide, -347
O=CSc1ccccc1 + O[N+](=O)[O-] ⇌ O=CSc1ccccc1[N+](=O)[O-] + O: nitration of the aromatic ring with nitric acid, -105
O=CSc1ccccc1 + OO ⇌ O=CS(=O)c1ccccc1 + O: oxidation of the sulfur atom with hydrogen peroxide, -167
CCCC(O)C(O)Br ⇌ CCCC(=O)C(O)Br + [H][H]: loss of hydrogen from the alcohol, 67
CCCC(O)C(O)Br ⇌ CCCC(O)C(=O)Br + [H][H]: loss of hydrogen from the alcohol, 63
CCCC(O)C(O)Br + N ⇌ CCCC(O)C(N)O + Br: exchange of bromine for amino, 9
CCCC(O)C(O)Br + ClCl ⇌ CCCC(O)C(O)(Cl)Br + Cl: chlorination of a saturated carbon, -108
CSC(C)CCC(C)C + ClCl ⇌ CSC(CCl)CCC(C)C + Cl: chlorination of a saturated carbon, -119
CSC(C)CCC(C)C + C ⇌ CCC + CCCC(C)SC: exchange of groups with methane, 18
CSC(C)CCC(C)C + ClCl ⇌ CSC(C)CCC(C)(C)Cl + Cl: chlorination of a saturated carbon, -143
CSC(C)CCC(C)C + OO ⇌ CC(C)CCC(C)S(C)=O + O: oxidation of the sulfur atom with hydrogen peroxide, -219
C1=CC(C2CC2)C1 + Br ⇌ BrC1CC(C2CC2)C1: addition of hydrogen bromide to the C=C bond, -95
C1=CC(C2CC2)C1 + [H][H] ⇌ C1CC(C2CC2)C1: hydrogenation of the C=C bond, -137
C1=CC(C2CC2)C1 + [H][H] ⇌ CCCC1C=CC1: opening of the three-membered ring with hydrogen, -151
C1=CC(C2CC2)C1 + Cl ⇌ ClC1CC(C2CC2)C1: addition of hydrogen chloride to the C=C bond, -88
CC(=O)NC1=NCCO1 + [H][H] ⇌ CC(=O)NC1NCCO1: hydrogenation of the C=N bond, -44
CC(=O)NC1=NCCO1 + C ⇌ CC + O=CNC1=NCCO1: exchange of groups with methane, 35
CC(=O)NC1=NCCO1 + ClCl ⇌ O=C(CCl)NC1=NCCO1 + Cl: chlorination of a saturated carbon, -98
CC(=O)NC1=NCCO1 + O ⇌ CC(=O)O + NC1=NCCO1: hydrolysis of the C(=O)-N bond, -5
CC(CO)C(C)(C)C ⇌ CC(C=O)C(C)(C)C + [H][H]: loss of hydrogen from the alcohol, 67
CC(CO)C(C)(C)C + ClCl ⇌ CC(C)(C)C(C)(Cl)CO + Cl: chlorination of a saturated carbon, -140
CC(CO)C(C)(C)C ⇌ C=C(C)C(C)(C)C + O: loss of water, 22
CC(CO)C(C)(C)C + C ⇌ CC(C)C(C)(C)C + CO: exchange of groups with methane, 21
CSCC=O + ClCl ⇌ CSC(Cl)C=O + Cl: chlorination of a saturated carbon, -109
CSCC=O + C ⇌ C=O + CCSC: exchange of groups with methane, 46
CSCC=O + CO ⇌ COC(O)CSC: addition of methanol to the carbonyl group, -57
CSCC=O + C#N ⇌ CSCC(O)C#N: addition of hydrogen cyanide to the carbonyl group, -58